Computed isomers (gas phase, 298.15 K):

**C6H12ClNO2 (±0.8 kJ/mol)**

isomer: ΔH relative to the lowest isomer listed (kJ/mol)
COC/N=C(\CCCl)OC: 0.0
COC/N=C(/CCCl)OC: 13.0

**C8H14O2S (±0.9 kJ/mol)**

CC(=O)O[C@@H]1CCCC[C@H]1S: 0.0
CC(=O)O[C@@H]1CCCC[C@@H]1S: 0.1

**C13H12N6O3 (±1.3 kJ/mol)**

CC(=O)Nc1nc(NO)ncc1C#Cc1cccn1/C=N\O: 0.0
CC(=O)Nc1nc(NO)ncc1C#Cc1cccn1/C=N/O: 0.9

**C8H11NO (±1.9 kJ/mol)**

C/C=C/C=C\C=C\C(N)=O: 0.0
CCc1ccccc1NO: 75.4
C=C(CC#N)CO/C=C/C: 101.6
C=CCC1=C[C@@H]1NC(C)=O: 174.4
C=CC/N=C/C=C/[C@@H]1CO1: 219.6

**C15H18 (±1 kJ/mol)**

C=C(C)/C=C/[C@@H]1C[C@@H]1Cc1ccccc1: 0.0
C=C(C)/C=C/[C@@H]1C[C@H]1Cc1ccccc1: 1.5
C=C(C)/C=C\[C@@H]1C[C@H]1Cc1ccccc1: 10.3
C=C(C)/C=C\[C@@H]1C[C@@H]1Cc1ccccc1: 11.5

**C7H8ClF3O2 (±1 kJ/mol)**

C=C[C@@H](Cl)OC/C=C/OC(F)(F)F: 0.0
C=C[C@@H](Cl)OC/C=C\OC(F)(F)F: 2.3

**C8H11NS (±0.8 kJ/mol)**

CS/C(=C\CC#N)C1CC1: 0.0
CS/C(=C/CC#N)C1CC1: 7.5

**C13H23N2O3PS (±4 kJ/mol)**

C#C[C@@H]1[C@H](CO)N(P(C)C)[C@@]2(S(C)(=O)=O)CCNC[C@@H]12: 0.0
CP(C)[C@@H]1COCC[C@H]1C#CNS(=O)(=O)[C@@H]1CCNC1: 59.6